## Bond dissociation enthalpies, computed (gas phase, 298.15 K, some bonds left out, from a machine-learned potential, ±0.02 eV)

### CC(=O)NC1CCCC(C(C)=O)O1

| bond | radicals formed | bond dissociation enthalpy (eV) |
| --- | --- | --- |
| N-H | CC(=O)[N]C1CCCC(C(C)=O)O1 + [H] | 4.727 |
| C-H | CC(=O)NC1[CH]CCC(C(C)=O)O1 + [H] | 4.379 |
| C-H | CC(=O)NC1CC[CH]C(C(C)=O)O1 + [H] | 4.375 |
| C-H | CC(=O)NC1C[CH]CC(C(C)=O)O1 + [H] | 4.299 |
| C-H | [CH2]C(=O)NC1CCCC(C(C)=O)O1 + [H] | 4.271 |
| C-N | CC([NH])=O + CC(=O)C1CCC[CH]O1 | 4.215 |
| C-N | C[C]=O + CC(=O)C1CCCC([NH])O1 | 4.167 |
| C-H | [CH2]C(=O)C1CCCC(NC(C)=O)O1 + [H] | 4.153 |
| C-H | CC(=O)N[C]1CCCC(C(C)=O)O1 + [H] | 4.129 |
| C-C | [CH3] + CC(=O)C1CCCC(N[C]=O)O1 | 3.856 |
| C-C | CC(=O)NC1CCCC([C]=O)O1 + [CH3] | 3.756 |
| C-C | CC(=O)NC1CCC[CH]O1 + C[C]=O | 3.539 |

### C#CCOC(=O)NCC=O

| bond | radicals formed | bond dissociation enthalpy (eV) |
| --- | --- | --- |
| C-H | [C]#CCOC(=O)NCC=O + [H] | 5.786 |
| C-C | [C]#C + [CH2]OC(=O)NCC=O | 5.240 |
| N-H | C#CCOC(=O)[N]CC=O + [H] | 4.814 |
| C-N | C#CCO[C]=O + [NH]CC=O | 4.450 |
| C-O | C#CC[O] + O=[C]NCC=O | 4.321 |
| C-H | C#CCOC(=O)NC[C]=O + [H] | 3.940 |
| C-N | C#CCOC([NH])=O + [CH2]C=O | 3.897 |
| C-H | C#C[CH]OC(=O)NCC=O + [H] | 3.773 |
| C-H | C#CCOC(=O)N[CH]C=O + [H] | 3.460 |
| C-C | C#CCOC(=O)N[CH2] + [CH]=O | 3.368 |
| C-O | C#C[CH2] + [O]C(=O)NCC=O | 3.253 |

### NCN1CCOC(Cc2ccccc2)C1

| bond | radicals formed | bond dissociation enthalpy (eV) |
| --- | --- | --- |
| C-H | NCN1CCOC(Cc2c[c]ccc2)C1 + [H] | 4.794 |
| C-H | NCN1CCOC(Cc2[c]cccc2)C1 + [H] | 4.769 |
| C-H | NCN1CCOC(Cc2cc[c]cc2)C1 + [H] | 4.762 |
| C-C | [CH2]C1CN(CN)CCO1 + [c]1ccccc1 | 4.373 |
| N-H | [NH]CN1CCOC(Cc2ccccc2)C1 + [H] | 4.257 |
| C-H | NCN1C[CH]OC(Cc2ccccc2)C1 + [H] | 4.082 |
| C-H | NCN1CCO[C](Cc2ccccc2)C1 + [H] | 4.012 |
| C-H | N[CH]N1CCOC(Cc2ccccc2)C1 + [H] | 3.898 |
| C-H | NCN1[CH]COC(Cc2ccccc2)C1 + [H] | 3.893 |
| C-H | NCN1[CH]C(Cc2ccccc2)OCC1 + [H] | 3.887 |
| C-H | NCN1CCOC([CH]c2ccccc2)C1 + [H] | 3.772 |
| C-N | [NH2] + [CH2]N1CCOC(Cc2ccccc2)C1 | 3.363 |
| C-C | NCN1C[CH]OCC1 + [CH2]c1ccccc1 | 3.218 |
| C-N | [CH2]N + c1ccc(CC2C[N]CCO2)cc1 | 3.188 |

### C=CCNC(C(=O)O)c1ccncc1

| bond | radicals formed | bond dissociation enthalpy (eV) |
| --- | --- | --- |
| C-H | C=CCNC(C(=O)O)c1[c]cncc1 + [H] | 4.931 |
| C-H | [CH]=CCNC(C(=O)O)c1ccncc1 + [H] | 4.845 |
| C-O | C=CCNC([C]=O)c1ccncc1 + [OH] | 4.747 |
| C-H | C=[C]CNC(C(=O)O)c1ccncc1 + [H] | 4.717 |
| C-H | C=CCNC(C(=O)O)c1c[c]ncc1 + [H] | 4.651 |
| N-H | C=CC[N]C(C(=O)O)c1ccncc1 + [H] | 4.218 |
| C-C | [CH]=C + [CH2]NC(C(=O)O)c1ccncc1 | 4.048 |
| C-H | C=C[CH]NC(C(=O)O)c1ccncc1 + [H] | 3.520 |
| C-C | C=CCN[CH]C(=O)O + [c]1ccncc1 | 3.516 |
| C-H | C=CCN[C](C(=O)O)c1ccncc1 + [H] | 3.300 |
| C-C | C=CCN[CH]c1ccncc1 + O=[C]O | 3.098 |
| C-N | [CH2]C=C + [NH]C(C(=O)O)c1ccncc1 | 3.065 |
| C-N | C=CC[NH] + O=C(O)[CH]c1ccncc1 | 3.011 |

### O=C1CC([N+](=O)[O-])CN1c1ccccc1

| bond | radicals formed | bond dissociation enthalpy (eV) |
| --- | --- | --- |
| C-H | O=C1CC([N+](=O)[O-])CN1c1cc[c]cc1 + [H] | 4.924 |
| C-H | O=C1CC([N+](=O)[O-])CN1c1[c]cccc1 + [H] | 4.920 |
| C-H | O=C1CC([N+](=O)[O-])CN1c1c[c]ccc1 + [H] | 4.890 |
| C-N | O=C1CC([N+](=O)[O-])C[N]1 + [c]1ccccc1 | 4.711 |
| C-H | O=C1[CH]C([N+](=O)[O-])CN1c1ccccc1 + [H] | 4.159 |
| C-H | O=C1C[C]([N+](=O)[O-])CN1c1ccccc1 + [H] | 4.066 |
| C-H | O=C1CC([N+](=O)[O-])[CH]N1c1ccccc1 + [H] | 3.947 |
| C-N | O=C1C[CH]CN1c1ccccc1 + O=[N+][O-] | 2.512 |

### CSCC(=O)OCS(C)(=O)=O

| bond | radicals formed | bond dissociation enthalpy (eV) |
| --- | --- | --- |
| C-H | [CH2]S(=O)(=O)COC(=O)CSC + [H] | 4.560 |
| C-H | CSCC(=O)O[CH]S(C)(=O)=O + [H] | 4.434 |
| C-O | CSC[C]=O + CS(=O)(=O)C[O] | 4.374 |
| C-H | [CH2]SCC(=O)OCS(C)(=O)=O + [H] | 4.149 |
| C-C | [CH2]SC + CS(=O)(=O)CO[C]=O | 3.822 |
| C-H | CS[CH]C(=O)OCS(C)(=O)=O + [H] | 3.783 |
| C-O | CSCC([O])=O + [CH2]S(C)(=O)=O | 3.753 |
| C-S | [CH3] + CS(=O)(=O)COC(=O)C[S] | 3.329 |
| C-S | CSCC(=O)OC[S](=O)=O + [CH3] | 3.181 |
| C-S | C[S] + [CH2]C(=O)OCS(C)(=O)=O | 3.037 |
| C-S | [CH2]OC(=O)CSC + C[S](=O)=O | 2.983 |

### CSc1ccccc1OC(C)=O

| bond | radicals formed | bond dissociation enthalpy (eV) |
| --- | --- | --- |
| C-H | CSc1ccc[c]c1OC(C)=O + [H] | 4.963 |
| C-H | CSc1c[c]ccc1OC(C)=O + [H] | 4.907 |
| C-H | CSc1cc[c]cc1OC(C)=O + [H] | 4.906 |
| C-H | CSc1[c]cccc1OC(C)=O + [H] | 4.906 |
| C-O | CSc1[c]cccc1 + CC([O])=O | 4.337 |
| C-H | [CH2]C(=O)Oc1ccccc1SC + [H] | 4.290 |
| C-H | [CH2]Sc1ccccc1OC(C)=O + [H] | 4.106 |
| C-C | CSc1ccccc1O[C]=O + [CH3] | 4.088 |
| C-S | C[S] + CC(=O)Oc1[c]cccc1 | 3.821 |
| C-O | CSc1ccccc1[O] + C[C]=O | 3.141 |
| C-S | [CH3] + CC(=O)Oc1ccccc1[S] | 2.936 |

### C=CC1C(=O)NC1Cl

| bond | radicals formed | bond dissociation enthalpy (eV) |
| --- | --- | --- |
| C-H | [CH]=CC1C(=O)NC1Cl + [H] | 4.856 |
| C-H | C=[C]C1C(=O)NC1Cl + [H] | 4.671 |
| C-C | [CH]=C + O=C1[CH]C(Cl)N1 | 4.407 |
| C-H | C=CC1[C](Cl)NC1=O + [H] | 4.228 |
| C-H | C=C[C]1C(=O)NC1Cl + [H] | 3.689 |
| C-Cl | C=CC1[CH]NC1=O + [Cl] | 3.648 |